A relaxed molecule: calculated positions (Å); atoms in the order of the SMILES, hydrogens last

28
C10H12N2O3S
C 1.40 -2.81 -2.30
S 1.08 -1.50 -1.16
O 0.95 -0.28 -1.90
O 2.02 -1.59 -0.07
C -0.52 -1.97 -0.54
C -1.66 -1.81 -1.57
O -1.92 -2.30 -2.63
N -2.27 -0.89 -0.77
C -1.31 -0.93 0.33
C -0.70 0.37 0.75
C -0.70 1.49 -0.06
C -0.12 2.68 0.36
C 0.50 2.76 1.61
N 1.04 3.96 2.05
C 0.50 1.63 2.43
C -0.09 0.45 2.01
H 0.57 -2.84 -3.01
H 2.33 -2.55 -2.79
H 1.50 -3.74 -1.75
H -0.43 -2.96 -0.11
H -3.16 -0.42 -0.86
H -1.71 -1.44 1.21
H -1.14 1.44 -1.05
H -0.13 3.54 -0.29
H 1.32 4.58 1.32
H 1.77 3.86 2.74
H 0.97 1.68 3.41
H -0.08 -0.41 2.65

Bonds of each atom but hydrogen, with their lengths:
C1: S2 1.77, H17 1.09, H18 1.08, H19 1.09
S2: C1 1.77, O3 1.43, O4 1.44, C5 1.78
O3: S2 1.43
O4: S2 1.44
C5: S2 1.78, C6 1.54, C9 1.57, H20 1.08
C6: C5 1.54, O7 1.20, N8 1.36
O7: C6 1.20
N8: C6 1.36, C9 1.46, H21 1.01
C9: C5 1.57, N8 1.46, C10 1.50, H22 1.09
C10: C9 1.50, C11 1.38, C16 1.40
C11: C10 1.38, C12 1.39, H23 1.08
C12: C11 1.39, C13 1.40, H24 1.08
C13: C12 1.40, N14 1.39, C15 1.40
N14: C13 1.39, H25 1.00, H26 1.01
C15: C13 1.40, C16 1.38, H27 1.09
C16: C10 1.40, C15 1.38, H28 1.07

Double bonds: S2=O3, S2=O4, C6=O7
Aromatic bonds: C10:C11, C10:C16, C11:C12, C12:C13, C13:C15, C15:C16

SMILES: CS(=O)(=O)[C@@H]1C(=O)N[C@@H]1c1ccc(N)cc1